## Deprotonation enthalpies, calculated (isolated molecules, 298.15 K, ±2 kJ/mol)

### NCC(=O)NCC1CC1

ion formed: atom | deprotonation enthalpy (kJ/mol)
- NCC(=O)[N-]CC1CC1: N | 1491.1
- N[CH-]C(=O)NCC1CC1: C | 1577.2
- [NH-]CC(=O)NCC1CC1: N | 1585.9

### NCC(=O)NCC1CCC1

- NCC(=O)[N-]CC1CCC1: N | 1494.2
- N[CH-]C(=O)NCC1CCC1: C | 1579.0

### NCC(=O)NCCCO

- NCC(=O)[N-]CCCO: N | 1462.9
- N[CH-]C(=O)NCCCO: C | 1542.5

### NCC(=O)NCCCl

- NCC(=O)[N-]CCCl: N | 1467.9
- N[CH-]C(=O)NCCCl: C | 1559.2

### NCC(=O)NCOC(F)(F)F

- NCC(=O)[N-]COC(F)(F)F: N | 1447.6
- N[CH-]C(=O)NCOC(F)(F)F: C | 1527.4